# Geometry, computed (gas phase, Å, at the energy minimum)

## CC(=O)NC[C@H](C)OC(=O)CCC(=O)O, C9H15NO5

30
CC(=O)NC[C@H](C)OC(=O)CCC(=O)O
C -2.34 -1.77 0.30
H 1.18 -1.16 -2.71
H -2.24 -1.91 -0.78
H -1.40 -3.62 0.87
C -1.29 -2.55 1.07
H 2.09 -0.28 1.37
H -1.42 -2.42 2.14
O 2.13 2.68 -0.86
H -0.67 3.12 0.80
H 2.44 0.03 -2.35
H 2.26 -1.71 -0.54
C 1.57 -0.88 -0.62
H 0.49 4.39 0.34
O -1.68 0.22 1.49
H 0.75 0.45 -2.11
C 1.17 2.44 -0.16
N 1.01 1.26 0.49
O -3.03 0.40 -0.29
H 0.16 1.10 1.02
O 0.24 -1.37 -0.30
O 1.08 -2.60 1.39
H -3.34 -2.11 0.57
C 0.05 3.44 0.04
H -0.46 3.58 -0.91
C 1.97 0.18 0.39
H -2.97 1.33 -0.03
C 0.14 -2.19 0.76
H 2.92 0.62 0.09
C 1.48 -0.36 -2.04
C -2.29 -0.30 0.58

Rotational constants (GHz): 0.756, 0.484, 0.356

## C#C[C@]1(CNc2cc(C#N)cc(O)c2O)CC[C@H]2CCCC[C@@H]21, C19H22N2O2

45
C#C[C@]1(CNc2cc(C#N)cc(O)c2O)CC[C@H]2CCCC[C@@H]21
C -2.98 2.01 -2.43
H 0.57 0.24 -2.68
C 2.99 -1.90 1.63
H -4.06 2.13 -2.50
C -0.52 0.36 -2.74
C -1.98 0.27 0.82
C -1.56 -2.78 -0.92
O 3.39 0.64 4.89
C -3.01 1.09 0.01
H 1.19 -0.54 -0.46
H -1.45 0.92 1.53
H -2.57 2.96 -2.06
C 3.27 -0.18 3.82
H 0.22 0.05 3.15
H 0.72 0.73 0.68
H -0.50 1.20 -4.73
H 2.90 -2.56 0.78
H -2.61 2.50 -4.51
H -1.81 -3.77 -1.21
C 2.05 -0.31 3.17
N 0.60 -1.18 1.49
H -0.39 2.38 -3.45
H -2.88 0.80 -4.20
C -0.88 1.45 -3.74
C -0.94 -0.27 -0.21
C 4.36 -0.91 3.38
C -2.39 1.69 -3.81
O 0.99 0.40 3.64
H -2.43 -0.54 1.39
H 5.30 -0.81 3.89
H -0.67 1.66 -1.05
C 5.34 -2.53 1.84
H 0.36 -2.12 1.19
C 1.90 -1.16 2.07
H -3.05 -0.04 -1.82
H 2.53 1.03 5.06
C -1.30 -1.64 -0.61
C -1.11 0.71 -1.38
C 4.21 -1.77 2.29
H -0.93 -0.60 -3.07
C -2.62 0.90 -1.45
N 6.25 -3.15 1.47
H -2.95 2.15 0.27
H -4.03 0.77 0.21
C 0.48 -0.27 0.34

Rotational constants (GHz): 0.483, 0.121, 0.110

## C#C[C@]1(CNc2cc(C#N)cc(O)c2O)CC[C@@H]2CCCC[C@H]21, C19H22N2O2

45
C#C[C@]1(CNc2cc(C#N)cc(O)c2O)CC[C@@H]2CCCC[C@H]21
C -0.84 -3.45 1.49
H -0.34 -4.43 -2.90
H -1.42 3.27 2.12
H 0.40 -0.78 -0.52
H 3.31 4.39 0.36
C -1.44 0.76 -1.64
N -0.15 -6.21 3.51
C -0.82 0.99 -0.34
H 3.07 2.87 1.21
H 2.09 0.83 -0.13
H 0.11 -6.38 0.02
H -1.91 1.01 1.56
C 1.71 1.56 -0.86
C -0.29 -5.58 2.55
H 0.69 2.06 1.65
C -1.92 0.56 -2.74
C -1.16 2.99 1.10
H 0.86 4.68 0.12
H -1.95 -1.11 1.17
C -0.31 -0.35 0.19
C -0.77 -3.24 -0.91
C 2.65 2.77 -0.90
C -0.20 -5.35 0.11
O -0.94 -2.55 -2.06
C 0.32 2.75 0.88
H 1.27 4.46 1.82
C 0.33 2.03 -0.46
C -1.81 1.66 0.68
H -1.01 -3.02 2.46
C -0.36 -4.57 -1.02
H -1.50 3.80 0.44
H 0.00 2.76 -1.21
C 2.65 3.52 0.43
N -1.40 -1.31 0.35
H -2.35 0.41 -3.70
C -0.45 -4.78 1.36
C 1.25 3.96 0.85
H -2.80 1.78 0.25
H 3.66 2.45 -1.15
H 1.69 1.06 -1.83
H 2.32 3.44 -1.69
H 0.24 -0.20 1.13
C -0.99 -2.67 0.34
O -0.15 -5.11 -2.25
H -1.38 -1.71 -1.86

Rotational constants (GHz): 0.446, 0.130, 0.120

## CSc1cccc(/C=N/[C@H]2SCC[C@H]3CC[C@@H](NC(C)=O)[C@@H]32)c1, C18H24N2OS2

47
CSc1cccc(/C=N/[C@H]2SCC[C@H]3CC[C@@H](NC(C)=O)[C@@H]32)c1
H -3.96 -0.33 1.49
C -3.48 3.27 -1.25
H -2.69 0.85 1.16
H 1.61 -1.05 0.64
H -4.51 3.42 -1.55
H 4.07 -2.36 0.38
H 4.06 -3.17 -1.18
C -0.86 0.61 -1.47
H 4.46 -0.92 -1.81
H 1.81 -4.91 0.60
H -1.43 -0.09 -2.09
C 3.54 -1.08 -1.25
H 0.19 2.71 -0.20
C -1.51 1.89 -1.18
C -2.84 2.08 -1.57
C 2.10 -2.94 -0.30
H 0.03 -4.17 2.02
H -3.32 5.19 -0.32
H 3.45 -0.27 -0.52
S -0.73 5.42 0.70
H 1.00 3.95 1.53
C 1.15 -1.77 -0.04
H -2.62 -0.12 2.65
C -2.13 -1.17 0.81
H 0.98 -2.79 2.55
C -2.82 4.27 -0.56
H 2.81 -3.84 1.56
H 1.47 5.66 1.42
N 0.27 0.30 -0.99
C -0.83 2.90 -0.49
S 2.20 -0.89 -2.45
H -0.61 -3.01 -0.03
H -0.63 -1.06 2.17
C -0.02 -2.44 0.69
C 3.52 -2.45 -0.57
C -1.48 4.09 -0.18
H 1.74 -3.45 -1.19
N -0.95 -1.54 1.35
H 0.02 -1.60 -1.87
C 0.95 4.85 0.91
H -3.35 1.29 -2.10
C -2.90 -0.13 1.59
C 0.68 -3.37 1.67
C 1.93 -3.87 0.92
O -2.55 -1.61 -0.25
C 0.77 -1.02 -1.32
H 1.43 4.66 -0.05

Rotational constants (GHz): 0.336, 0.133, 0.115

## C=C[C@H](OC/C=C\C(F)(F)F)C(F)F, C8H9F5O

23
C=C[C@H](OC/C=C\C(F)(F)F)C(F)F
F -1.19 1.09 -2.17
H 1.24 -1.89 -0.85
C 0.49 0.61 2.59
H 1.80 1.78 -2.54
H -2.91 -1.97 1.58
F -0.30 -0.41 -3.42
C -0.13 0.83 -2.94
F -0.33 1.50 3.19
C -1.54 -0.38 1.53
C 0.74 -0.95 -0.61
H -0.17 0.99 0.62
H -0.28 -1.00 -1.00
F 1.65 1.25 2.31
H -1.17 -2.41 1.12
C 1.52 0.19 -1.18
H 0.70 -0.21 3.28
H 2.47 0.39 -0.69
F -0.17 1.66 -3.98
H -2.27 0.37 1.82
O 0.72 -0.88 0.81
C -1.89 -1.66 1.40
C -0.14 0.12 1.30
C 1.16 0.97 -2.19

Rotational constants (GHz): 1.086, 0.350, 0.325